A relaxed molecule: computed positions (Å); atoms in the order of the SMILES, hydrogens last

# O=C1N[C@H](S)[C@@H]1c1cccs1

atom x y z
O1 1.71 -0.65 -2.26
C2 1.21 0.27 -1.68
N3 1.69 1.48 -1.25
C4 0.47 1.93 -0.61
S5 0.55 2.29 1.15
C6 -0.19 0.58 -1.10
C7 -0.68 -0.39 -0.09
C8 0.00 -1.43 0.47
C9 -0.77 -2.12 1.45
C10 -2.01 -1.59 1.61
S11 -2.26 -0.25 0.57
H12 2.61 1.88 -1.28
H13 0.03 2.81 -1.07
H14 0.79 1.03 1.54
H15 -0.92 0.76 -1.89
H16 1.00 -1.71 0.17
H17 -0.42 -2.98 2.00
H18 -2.80 -1.91 2.27

Double bond: O1=C2
Aromatic bonds: C7:C8, C7:S11, C8:C9, C9:C10, C10:S11

Angles: O1–C2–N3 133°, O1–C2–C6 136°, N3–C2–C6 91°, C2–N3–C4 97°, N3–C4–S5 117°, N3–C4–C6 87°, S5–C4–C6 120°, C2–C6–C4 85°, C2–C6–C7 115°, C4–C6–C7 119°, C6–C7–C8 128°, C6–C7–S11 121°, C8–C7–S11 111°, C7–C8–C9 112°, C8–C9–C10 113°, C9–C10–S11 112°, C7–S11–C10 92°

C4 [C@H]: H13, S5, C6 anticlockwise seen from N3